Conformers (computed, isolated molecules, atoms numbered as in the SMILES, hydrogens last, ±0.004 eV)

CO[C@@H](CC(C)(C)C)C(=O)O:

| conformer | shape | relative energy (eV) |
| --- | --- | --- |
| 1 | C1-O2-C3-C4 156°; O2-C3-C4-C5 -83°; C3-C4-C5-C6 173°; O2-C3-C9-O10 162°; C3-C9-O11-H27 3°; hydrogen bond O11-H···O2 1.97 Å | 0.000 |
| 2 | C1-O2-C3-C4 168°; O2-C3-C4-C5 -84°; C3-C4-C5-C6 172°; O2-C3-C9-O10 -15°; C3-C9-O11-H27 178° | 0.008 |
| 3 | C1-O2-C3-C4 77°; O2-C3-C4-C5 51°; C3-C4-C5-C6 167°; O2-C3-C9-O10 -174°; C3-C9-O11-H27 -3°; hydrogen bond O11-H···O2 1.88 Å | 0.025 |
| 4 | C1-O2-C3-C4 159°; O2-C3-C4-C5 59°; C3-C4-C5-C6 -67°; O2-C3-C9-O10 -1°; C3-C9-O11-H27 -178° | 0.061 |
| 5 | C1-O2-C3-C4 177°; O2-C3-C4-C5 -164°; C3-C4-C5-C6 -59°; O2-C3-C9-O10 -64°; C3-C9-O11-H27 -179° | 0.072 |

C=C(/C=C/c1ccc(C(F)(F)F)cc1)P(C)C:

| conformer | shape | relative energy (eV) |
| --- | --- | --- |
| 1 | C1-C2-C3-C4 170°; C3-C4-C5-C6 171°; C7-C8-C9-F10 -123°; C1-C2-P15-C16 109° | 0.000 |
| 2 | C1-C2-C3-C4 170°; C3-C4-C5-C6 165°; C7-C8-C9-F10 70°; C1-C2-P15-C16 108° | 0.003 |
| 3 | C1-C2-C3-C4 -41°; C3-C4-C5-C6 164°; C7-C8-C9-F10 75°; C1-C2-P15-C16 16° | 0.074 |
| 4 | C1-C2-C3-C4 -179°; C3-C4-C5-C6 13°; C7-C8-C9-F10 170°; C1-C2-P15-C16 49° | 0.081 |
| 5 | C1-C2-C3-C4 43°; C3-C4-C5-C6 19°; C7-C8-C9-F10 100°; C1-C2-P15-C16 125° | 0.095 |

C=C(/C=C\c1ccc(C(F)(F)F)cc1)P(C)C:

| conformer | shape | relative energy (eV) |
| --- | --- | --- |
| 1 | C1-C2-C3-C4 57°; C3-C4-C5-C6 36°; C7-C8-C9-F10 37°; C1-C2-P15-C16 -134° | 0.000 |
| 2 | C1-C2-C3-C4 56°; C3-C4-C5-C6 36°; C7-C8-C9-F10 -151°; C1-C2-P15-C16 -134° | 0.001 |
| 3 | C1-C2-C3-C4 89°; C3-C4-C5-C6 173°; C7-C8-C9-F10 41°; C1-C2-P15-C16 -134° | 0.003 |
| 4 | C1-C2-C3-C4 -154°; C3-C4-C5-C6 45°; C7-C8-C9-F10 34°; C1-C2-P15-C16 -26° | 0.015 |

CC(=O)N[C@@H]1CCC[C@@H]2CNC[C@@H]3CC[C@@]231:

| conformer | shape | relative energy (eV) |
| --- | --- | --- |
| 1 | C1-C2-N4-C5 -177°; C2-N4-C5-C6 -85°; hydrogen bond N4-H···N11 1.88 Å | 0.000 |
| 2 | C1-C2-N4-C5 173°; C2-N4-C5-C6 -130°; N4 on C5 axial; C10 on C9 axial; C15 on C16 axial; C13 on C16 equatorial; C8 on C9 equatorial; C14 on C13 equatorial; C15 on C16 equatorial; C5 on C16 axial | 0.023 |
| 3 | C1-C2-N4-C5 175°; C2-N4-C5-C6 -130°; N4 on C5 axial; C10 on C9 axial; C15 on C16 axial; C13 on C16 equatorial; C8 on C9 equatorial; C14 on C13 equatorial; C15 on C16 equatorial; C5 on C16 axial | 0.034 |
| 4 | C1-C2-N4-C5 174°; C2-N4-C5-C6 -130°; N4 on C5 axial; C10 on C9 axial; C15 on C16 axial; C13 on C16 equatorial; C8 on C9 equatorial; C14 on C13 equatorial; C15 on C16 equatorial; C5 on C16 axial | 0.036 |
| 5 | C1-C2-N4-C5 -6°; C2-N4-C5-C6 -97°; N4 on C5 axial; C10 on C9 axial; C15 on C16 axial; C13 on C16 equatorial; C8 on C9 equatorial; C14 on C13 equatorial; C15 on C16 equatorial; C5 on C16 axial | 0.194 |

CC(=O)N[C@@H]1CCC[C@@H]2CNC[C@@H]3CC[C@]231:

| conformer | shape | relative energy (eV) |
| --- | --- | --- |
| 1 | C1-C2-N4-C5 -180°; C2-N4-C5-C6 -131° | 0.000 |
| 2 | C1-C2-N4-C5 180°; C2-N4-C5-C6 -136° | 0.046 |
| 3 | C1-C2-N4-C5 175°; C2-N4-C5-C6 -134° | 0.050 |
| 4 | C1-C2-N4-C5 177°; C2-N4-C5-C6 -136° | 0.058 |
| 5 | C1-C2-N4-C5 11°; C2-N4-C5-C6 -135° | 0.163 |

CC(=O)N[C@@H]1CCC[C@H]2CNC[C@@H]3CC[C@]231:

| conformer | shape | relative energy (eV) |
| --- | --- | --- |
| 1 | C1-C2-N4-C5 176°; C2-N4-C5-C6 -125° | 0.000 |
| 2 | C1-C2-N4-C5 178°; C2-N4-C5-C6 -144° | 0.040 |
| 3 | C1-C2-N4-C5 -180°; C2-N4-C5-C6 -146° | 0.041 |
| 4 | C1-C2-N4-C5 176°; C2-N4-C5-C6 -83° | 0.072 |
| 5 | C1-C2-N4-C5 -6°; C2-N4-C5-C6 -92° | 0.124 |